Vibrations, calculated (isolated molecules, harmonic):

C=CC/C=C/[C@@H]1C[C@@H]1c1ccc(OC)cc1, C15H18O

Frequencies (harmonic, cm-1): 17, 24, 52, 65, 85, 103, 126, 142, 176, 209, 259, 274, 306, 343, 356, 371, 424, 438, 472, 496, 504, 526, 595, 647, 666, 692, 745, 813, 825, 831, 840, 848, 861, 908, 931, 933, 951, 954, 978, 990, 1003, 1022, 1030, 1063, 1070, 1079, 1086, 1125, 1130, 1134, 1183, 1189, 1193, 1199, 1213, 1242, 1257, 1282, 1289, 1314, 1327, 1330, 1333, 1338, 1397, 1422, 1446, 1455, 1479, 1481, 1495, 1506, 1518, 1557, 1625, 1665, 1689, 1719, 3020, 3025, 3072, 3088, 3133, 3138, 3139, 3140, 3144, 3150, 3157, 3166, 3178, 3180, 3204, 3218, 3232, 3234
Zero-point energy: 761.3 kJ/mol
Entropy at 298.15 K (vibrations below 60 cm^-1 counted as 60): 534.8 J/(mol K)
Rotational constants (GHz): 0.673, 0.272, 0.211

C=CC/C=C/[C@@H]1C[C@H]1c1ccc(OC)cc1, C15H18O

Frequencies (harmonic, cm-1): 11, 25, 48, 64, 76, 93, 124, 134, 178, 200, 244, 270, 313, 317, 357, 394, 413, 424, 454, 485, 508, 525, 566, 644, 664, 703, 742, 813, 822, 828, 846, 861, 902, 925, 934, 941, 953, 967, 968, 981, 986, 1021, 1032, 1064, 1069, 1084, 1106, 1119, 1124, 1129, 1183, 1191, 1198, 1211, 1213, 1243, 1256, 1280, 1284, 1309, 1323, 1328, 1330, 1333, 1370, 1436, 1446, 1456, 1480, 1481, 1498, 1506, 1518, 1558, 1624, 1664, 1690, 1721, 3020, 3025, 3071, 3088, 3119, 3134, 3140, 3140, 3141, 3151, 3157, 3163, 3177, 3177, 3204, 3218, 3232, 3236
Zero-point energy: 760.7 kJ/mol
Entropy at 298.15 K (vibrations below 60 cm^-1 counted as 60): 539.3 J/(mol K)
Rotational constants (GHz): 1.289, 0.169, 0.152

C=CC/C=C/[C@@H]1C[C@@H]1c1ccc([N+](=O)[O-])cc1, C14H15NO2

Frequencies (harmonic, cm-1): 20, 24, 36, 56, 63, 84, 126, 152, 175, 204, 257, 288, 299, 339, 381, 410, 418, 445, 488, 510, 529, 556, 630, 640, 693, 709, 751, 774, 802, 840, 852, 864, 873, 879, 906, 924, 936, 940, 986, 996, 998, 1003, 1026, 1035, 1048, 1071, 1079, 1120, 1128, 1134, 1137, 1183, 1195, 1196, 1246, 1254, 1283, 1319, 1319, 1335, 1341, 1352, 1385, 1397, 1420, 1436, 1458, 1483, 1496, 1538, 1581, 1649, 1651, 1696, 1720, 3016, 3052, 3136, 3140, 3142, 3147, 3148, 3151, 3169, 3191, 3196, 3233, 3234, 3235, 3236
Zero-point energy: 681.8 kJ/mol
Entropy at 298.15 K (vibrations below 60 cm^-1 counted as 60): 538.0 J/(mol K)
Rotational constants (GHz): 0.611, 0.279, 0.219

C=CC/C=C\[C@@H]1C[C@H]1c1ccc([N+](=O)[O-])cc1, C14H15NO2

Frequencies (harmonic, cm-1): 16, 28, 39, 52, 62, 81, 110, 139, 175, 216, 247, 286, 310, 346, 382, 419, 432, 451, 495, 529, 532, 584, 633, 645, 655, 704, 749, 765, 786, 845, 850, 858, 869, 890, 903, 938, 949, 956, 975, 985, 994, 995, 1018, 1028, 1033, 1068, 1097, 1106, 1123, 1127, 1136, 1185, 1204, 1210, 1242, 1261, 1292, 1303, 1319, 1325, 1338, 1350, 1386, 1406, 1449, 1456, 1465, 1483, 1501, 1541, 1581, 1650, 1652, 1690, 1711, 3037, 3086, 3133, 3142, 3142, 3153, 3161, 3166, 3181, 3186, 3188, 3233, 3234, 3235, 3237
Zero-point energy: 682.6 kJ/mol
Entropy at 298.15 K (vibrations below 60 cm^-1 counted as 60): 540.8 J/(mol K)
Rotational constants (GHz): 0.935, 0.165, 0.152

C=CC/C=C/[C@@H]1C[C@@H]1c1ccco1, C12H14O

Frequencies (harmonic, cm-1): 19, 37, 60, 79, 124, 130, 186, 200, 276, 296, 378, 425, 441, 522, 559, 605, 610, 620, 721, 748, 812, 829, 838, 853, 875, 899, 899, 919, 935, 948, 959, 994, 1002, 1023, 1032, 1051, 1069, 1087, 1113, 1127, 1129, 1170, 1172, 1206, 1225, 1242, 1263, 1296, 1326, 1328, 1356, 1388, 1424, 1435, 1451, 1476, 1497, 1552, 1647, 1690, 1726, 3014, 3051, 3134, 3141, 3144, 3146, 3155, 3162, 3171, 3239, 3240, 3257, 3268, 3291
Zero-point energy: 596.4 kJ/mol
Entropy at 298.15 K (vibrations below 60 cm^-1 counted as 60): 470.0 J/(mol K)
Rotational constants (GHz): 1.121, 0.474, 0.383

C=CC/C=C/[C@@H]1C[C@H]1c1ccco1, C12H14O

Frequencies (harmonic, cm-1): 33, 43, 48, 72, 103, 152, 171, 210, 275, 301, 375, 413, 424, 441, 519, 607, 671, 685, 709, 737, 784, 803, 868, 872, 890, 893, 900, 927, 933, 938, 956, 974, 992, 1024, 1028, 1045, 1070, 1092, 1109, 1117, 1134, 1183, 1188, 1216, 1234, 1255, 1275, 1288, 1318, 1333, 1339, 1364, 1422, 1428, 1458, 1484, 1490, 1561, 1650, 1696, 1720, 3016, 3051, 3135, 3140, 3141, 3145, 3150, 3171, 3182, 3235, 3242, 3257, 3268, 3294
Zero-point energy: 596.1 kJ/mol
Entropy at 298.15 K (vibrations below 60 cm^-1 counted as 60): 472.7 J/(mol K)
Rotational constants (GHz): 2.348, 0.281, 0.281